## Computed enthalpies of isomers (isolated molecules, 298.15 K, ±0.2 kcal/mol)

### C7H8F6O

isomer: relative enthalpy (kcal/mol)
FC(F)(F)O[C@@H]1CC[C@H](C(F)(F)F)C1: 0.9
FC(F)(F)O[C@@H]1CC[C@@H](C(F)(F)F)C1: 0.0

### C5H7F2NO2

N/C(O)=C\C(=O)CC(F)F: 5.6
N/C(O)=C/C(=O)CC(F)F: 0.0